Calculated enthalpies of isomers (gas phase, 298.15 K)

C7H13NO (±0.19 kcal/mol):

{"isomer": "C=COC/C=C/N(C)C", "delta_h_relative_to_the_lowest_isomer_listed_kcal_per_mol": 0.0}
{"isomer": "C=COC/C=C\\N(C)C", "delta_h_relative_to_the_lowest_isomer_listed_kcal_per_mol": 4.0}

C10H13F3O (±0.2 kcal/mol):

{"isomer": "FC(F)(F)O/C=C(\\C1CCC1)C1CC1", "delta_h_relative_to_the_lowest_isomer_listed_kcal_per_mol": 0.0}
{"isomer": "FC(F)(F)O/C=C(/C1CCC1)C1CC1", "delta_h_relative_to_the_lowest_isomer_listed_kcal_per_mol": 1.0}

C6H13NO2Si (±0.5 kcal/mol):

{"isomer": "C=CN(C(=O)O)[Si](C)(C)C", "delta_h_relative_to_the_lowest_isomer_listed_kcal_per_mol": 0.0}
{"isomer": "CC(=O)N[SiH2]OCC1CC1", "delta_h_relative_to_the_lowest_isomer_listed_kcal_per_mol": 13.8}
{"isomer": "C[Si](C)(C)CC(O)(O)C#N", "delta_h_relative_to_the_lowest_isomer_listed_kcal_per_mol": 26.5}
{"isomer": "C[Si](C)(C)[C@](O)(C#N)CO", "delta_h_relative_to_the_lowest_isomer_listed_kcal_per_mol": 33.2}
{"isomer": "C[Si](C)(C)C(=O)C(=O)CN", "delta_h_relative_to_the_lowest_isomer_listed_kcal_per_mol": 37.2}
{"isomer": "CN(C)/C(O)=C/C(=O)C[SiH3]", "delta_h_relative_to_the_lowest_isomer_listed_kcal_per_mol": 49.7}